## Electron affinities of radicals, computed (gas phase, 298.15 K, from a machine-learned potential, ±0.02 eV)

radical,anion,electron affinity (eV)
C1[N]CC2OCOC2N1,C1[N-]CC2OCOC2N1,1.244
[NH]C(=O)C1CCN(O)C1,[NH-]C(=O)C1CCN(O)C1,2.974
NC(=O)[C]1CCN(O)C1,NC(=O)[C-]1CCN(O)C1,1.467